**Effects of one substituent (computed, isolated molecules)**

Length of the C-C bond:

{"substituent": "carboxymethyl", "molecule": "N#CCSC(=O)CCC(=O)O", "length_of_the_c_c_bond_angstrom": 1.511}
{"substituent": "trimethylsilyl", "molecule": "C[Si](C)(C)CC(=O)SCC#N", "length_of_the_c_c_bond_angstrom": 1.485}
{"substituent": "2-thienyl", "molecule": "N#CCSC(=O)Cc1cccs1", "length_of_the_c_c_bond_angstrom": 1.522}
{"substituent": "H", "molecule": "CC(=O)SCC#N", "length_of_the_c_c_bond_angstrom": 1.502}
{"substituent": "fluoromethyl", "molecule": "N#CCSC(=O)CCF", "length_of_the_c_c_bond_angstrom": 1.512}
{"substituent": "fluoro", "molecule": "N#CCSC(=O)CF", "length_of_the_c_c_bond_angstrom": 1.512}

Length of the C:N bond:

{"substituent": "H", "molecule": "FC(F)(F)c1ccno1", "length_of_the_c_n_bond_angstrom": 1.307}
{"substituent": "tert-butyl", "molecule": "CC(C)(C)c1cc(C(F)(F)F)on1", "length_of_the_c_n_bond_angstrom": 1.309}
{"substituent": "methylsulfonyl", "molecule": "CS(=O)(=O)c1cc(C(F)(F)F)on1", "length_of_the_c_n_bond_angstrom": 1.305}
{"substituent": "chloro", "molecule": "FC(F)(F)c1cc(Cl)no1", "length_of_the_c_n_bond_angstrom": 1.307}
{"substituent": "vinyl", "molecule": "C=Cc1cc(C(F)(F)F)on1", "length_of_the_c_n_bond_angstrom": 1.314}
{"substituent": "carboxy", "molecule": "O=C(O)c1cc(C(F)(F)F)on1", "length_of_the_c_n_bond_angstrom": 1.312}
{"substituent": "methylthio", "molecule": "CSc1cc(C(F)(F)F)on1", "length_of_the_c_n_bond_angstrom": 1.312}
{"substituent": "cyano", "molecule": "N#Cc1cc(C(F)(F)F)on1", "length_of_the_c_n_bond_angstrom": 1.315}
{"substituent": "benzyl", "molecule": "FC(F)(F)c1cc(Cc2ccccc2)no1", "length_of_the_c_n_bond_angstrom": 1.309}
{"substituent": "cyclopropyl", "molecule": "FC(F)(F)c1cc(C2CC2)no1", "length_of_the_c_n_bond_angstrom": 1.311}
{"substituent": "mercapto", "molecule": "FC(F)(F)c1cc(S)no1", "length_of_the_c_n_bond_angstrom": 1.310}
{"substituent": "acetyl", "molecule": "CC(=O)c1cc(C(F)(F)F)on1", "length_of_the_c_n_bond_angstrom": 1.311}
{"substituent": "hydroxymethyl", "molecule": "OCc1cc(C(F)(F)F)on1", "length_of_the_c_n_bond_angstrom": 1.309}
{"substituent": "methoxycarbonyl", "molecule": "COC(=O)c1cc(C(F)(F)F)on1", "length_of_the_c_n_bond_angstrom": 1.311}
{"substituent": "carbamoyl", "molecule": "NC(=O)c1cc(C(F)(F)F)on1", "length_of_the_c_n_bond_angstrom": 1.309}
{"substituent": "hydroxy", "molecule": "Oc1cc(C(F)(F)F)on1", "length_of_the_c_n_bond_angstrom": 1.307}
{"substituent": "dimethylamino", "molecule": "CN(C)c1cc(C(F)(F)F)on1", "length_of_the_c_n_bond_angstrom": 1.318}
{"substituent": "phenyl", "molecule": "FC(F)(F)c1cc(-c2ccccc2)no1", "length_of_the_c_n_bond_angstrom": 1.314}
{"substituent": "acetoxy", "molecule": "CC(=O)Oc1cc(C(F)(F)F)on1", "length_of_the_c_n_bond_angstrom": 1.307}
{"substituent": "ethyl", "molecule": "CCc1cc(C(F)(F)F)on1", "length_of_the_c_n_bond_angstrom": 1.309}
{"substituent": "amino", "molecule": "Nc1cc(C(F)(F)F)on1", "length_of_the_c_n_bond_angstrom": 1.311}
{"substituent": "trifluoromethyl", "molecule": "FC(F)(F)c1cc(C(F)(F)F)on1", "length_of_the_c_n_bond_angstrom": 1.307}
{"substituent": "methoxy", "molecule": "COc1cc(C(F)(F)F)on1", "length_of_the_c_n_bond_angstrom": 1.310}
{"substituent": "aminomethyl", "molecule": "NCc1cc(C(F)(F)F)on1", "length_of_the_c_n_bond_angstrom": 1.308}
{"substituent": "acetamido", "molecule": "CC(=O)Nc1cc(C(F)(F)F)on1", "length_of_the_c_n_bond_angstrom": 1.312}
{"substituent": "fluoro", "molecule": "Fc1cc(C(F)(F)F)on1", "length_of_the_c_n_bond_angstrom": 1.301}
{"substituent": "formyl", "molecule": "O=Cc1cc(C(F)(F)F)on1", "length_of_the_c_n_bond_angstrom": 1.312}
{"substituent": "ethynyl", "molecule": "C#Cc1cc(C(F)(F)F)on1", "length_of_the_c_n_bond_angstrom": 1.317}
{"substituent": "nitro", "molecule": "O=[N+]([O-])c1cc(C(F)(F)F)on1", "length_of_the_c_n_bond_angstrom": 1.305}
{"substituent": "isopropyl", "molecule": "CC(C)c1cc(C(F)(F)F)on1", "length_of_the_c_n_bond_angstrom": 1.309}
{"substituent": "bromo", "molecule": "FC(F)(F)c1cc(Br)no1", "length_of_the_c_n_bond_angstrom": 1.306}

Length of the C=O bond:

{"substituent": "chloro", "molecule": "O=C(O)CC(=O)SCCl", "length_of_the_c_o_bond_angstrom": 1.202}
{"substituent": "amino", "molecule": "NCSC(=O)CC(=O)O", "length_of_the_c_o_bond_angstrom": 1.221}
{"substituent": "H", "molecule": "CSC(=O)CC(=O)O", "length_of_the_c_o_bond_angstrom": 1.217}
{"substituent": "carboxymethyl", "molecule": "O=C(O)CCSC(=O)CC(=O)O", "length_of_the_c_o_bond_angstrom": 1.207}
{"substituent": "ethyl", "molecule": "CCCSC(=O)CC(=O)O", "length_of_the_c_o_bond_angstrom": 1.218}
{"substituent": "trimethylsilyl", "molecule": "C[Si](C)(C)CSC(=O)CC(=O)O", "length_of_the_c_o_bond_angstrom": 1.219}
{"substituent": "2-furyl", "molecule": "O=C(O)CC(=O)SCc1ccco1", "length_of_the_c_o_bond_angstrom": 1.205}